## Calculated bonds broken and formed (isolated molecules, 298.15 K, bond dissociation enthalpies in kJ/mol, ±2 kJ/mol)

CCNC(=O)C(N)C1CC1 + chloromethane (CCl) -> CC(=O)C(N)C1CC1 + CCNCl; broken C-N in CCNC(=O)C(N)C1CC1 413.7, C-Cl in chloromethane (CCl) 349.7; formed C-C in CC(=O)C(N)C1CC1 354.0, N-Cl in CCNCl 249.8; ΔH 763.4 - 603.8 = 159.6 kJ/mol

CCNC(=O)C(N)C=O + hydrogen fluoride (F) -> fluoromethane (CF) + CNC(=O)C(N)C=O; broken C-C in CCNC(=O)C(N)C=O 348.7, F-H in hydrogen fluoride (F) 570.3; formed C-F in fluoromethane (CF) 461.5, C-H in CNC(=O)C(N)C=O 390.7; ΔH 919.0 - 852.2 = 66.8 kJ/mol